# Computed enthalpies of homolysis (isolated molecules, 298.15 K, from a machine-learned potential, ±0.6 kcal/mol)

## COC(=O)C1CC(O)CCC1C(C)C

bond	radicals formed	enthalpy of homolysis (kcal/mol)
C-C	COC(=O)C1[CH]CCC(O)C1 + C[CH]C	85.6
C-O	[CH3] + CC(C)C1CCC(O)CC1C([O])=O	87.3
C-C	C[CH]C1CCC(O)CC1C(=O)OC + [CH3]	87.5
C-C	CO[C]=O + CC(C)C1[CH]CC(O)CC1	92.6
C-H	COC(=O)C1C[C](O)CCC1C(C)C + [H]	94.4
C-H	COC(=O)[C]1CC(O)CCC1C(C)C + [H]	94.4
C-O	COC(=O)C1C[CH]CCC1C(C)C + [OH]	95.8
C-H	COC(=O)C1CC(O)CCC1[C](C)C + [H]	95.9
C-H	COC(=O)C1CC(O)CC[C]1C(C)C + [H]	97.3
C-H	COC(=O)C1CC(O)C[CH]C1C(C)C + [H]	98.9
C-H	[CH2]OC(=O)C1CC(O)CCC1C(C)C + [H]	99.3
C-H	COC(=O)C1CC(O)[CH]CC1C(C)C + [H]	99.7
C-O	C[O] + CC(C)C1CCC(O)CC1[C]=O	100.3
C-H	COC(=O)C1[CH]C(O)CCC1C(C)C + [H]	100.8
C-H	[CH2]C(C)C1CCC(O)CC1C(=O)OC + [H]	101.3
O-H	COC(=O)C1CC([O])CCC1C(C)C + [H]	106.1

## COC(=O)C1CC(OC(C)=O)CCC1Cl

bond	radicals formed	enthalpy of homolysis (kcal/mol)
C-Cl	COC(=O)C1[CH]CCC(OC(C)=O)C1 + [Cl]	86.7
C-O	[CH3] + CC(=O)OC1CCC(Cl)C(C([O])=O)C1	88.7
C-O	COC(=O)C1C[CH]CCC1Cl + CC([O])=O	90.7
C-C	CO[C]=O + CC(=O)OC1C[CH]C(Cl)CC1	91.3
C-H	COC(=O)[C]1CC(OC(C)=O)CCC1Cl + [H]	92.0
C-C	COC(=O)C1CC(O[C]=O)CCC1Cl + [CH3]	93.7
C-H	COC(=O)C1CC(OC(C)=O)C[CH]C1Cl + [H]	98.4
C-H	[CH2]C(=O)OC1CCC(Cl)C(C(=O)OC)C1 + [H]	98.5
C-H	COC(=O)C1CC(OC(C)=O)CC[C]1Cl + [H]	98.5
C-H	[CH2]OC(=O)C1CC(OC(C)=O)CCC1Cl + [H]	99.7
C-H	COC(=O)C1C[C](OC(C)=O)CCC1Cl + [H]	99.9
C-H	COC(=O)C1CC(OC(C)=O)[CH]CC1Cl + [H]	100.7
C-O	COC(=O)C1CC([O])CCC1Cl + C[C]=O	100.8
C-O	C[O] + CC(=O)OC1CCC(Cl)C([C]=O)C1	101.0
C-H	COC(=O)C1[CH]C(OC(C)=O)CCC1Cl + [H]	101.4

## COC(=O)C1CCC(Br)C(SC)C1

bond	radicals formed	enthalpy of homolysis (kcal/mol)
C-S	COC(=O)C1C[CH]C(Br)CC1 + C[S]	69.4
C-Br	COC(=O)C1CC[CH]C(SC)C1 + [Br]	71.9
C-S	COC(=O)C1CCC(Br)C([S])C1 + [CH3]	74.0
C-H	COC(=O)C1CCC(Br)[C](SC)C1 + [H]	87.2
C-O	[CH3] + CSC1CC(C([O])=O)CCC1Br	88.0
C-H	COC(=O)[C]1CCC(Br)C(SC)C1 + [H]	91.8
C-C	CO[C]=O + CSC1C[CH]CCC1Br	92.5
C-H	[CH2]SC1CC(C(=O)OC)CCC1Br + [H]	93.5
C-H	COC(=O)C1C[CH]C(Br)C(SC)C1 + [H]	97.3
C-H	COC(=O)C1CC[C](Br)C(SC)C1 + [H]	98.7
C-H	COC(=O)C1[CH]C(SC)C(Br)CC1 + [H]	99.1
C-H	[CH2]OC(=O)C1CCC(Br)C(SC)C1 + [H]	99.6
C-H	COC(=O)C1[CH]CC(Br)C(SC)C1 + [H]	100.5
C-O	C[O] + CSC1CC([C]=O)CCC1Br	100.6

## COC(=O)C1CCC(C(C)=O)C(CN)C1

bond	radicals formed	enthalpy of homolysis (kcal/mol)
C-C	COC(=O)C1C[CH]C(C(C)=O)CC1 + [CH2]N	83.7
C-C	COC(=O)C1CC[CH]C(CN)C1 + C[C]=O	84.1
C-C	COC(=O)C1CCC([C]=O)C(CN)C1 + [CH3]	85.9
C-N	[CH2]C1CC(C(=O)OC)CCC1C(C)=O + [NH2]	87.1
C-O	[CH3] + CC(=O)C1CCC(C([O])=O)CC1CN	87.6
C-H	COC(=O)[C]1CCC(C(C)=O)C(CN)C1 + [H]	91.4
C-H	COC(=O)C1CC[C](C(C)=O)C(CN)C1 + [H]	91.5
C-H	COC(=O)C1CCC(C(C)=O)C([CH]N)C1 + [H]	91.7
C-C	CO[C]=O + CC(=O)C1CC[CH]CC1CN	93.2
C-H	[CH2]C(=O)C1CCC(C(=O)OC)CC1CN + [H]	96.9
C-H	COC(=O)C1CCC(C(C)=O)[C](CN)C1 + [H]	98.7
C-H	COC(=O)C1[CH]C(CN)C(C(C)=O)CC1 + [H]	99.2
C-H	[CH2]OC(=O)C1CCC(C(C)=O)C(CN)C1 + [H]	99.3
C-H	COC(=O)C1C[CH]C(C(C)=O)C(CN)C1 + [H]	99.6
C-H	COC(=O)C1[CH]CC(C(C)=O)C(CN)C1 + [H]	99.9
C-O	C[O] + CC(=O)C1CCC([C]=O)CC1CN	100.3
N-H	COC(=O)C1CCC(C(C)=O)C(C[NH])C1 + [H]	100.9

## COC(=O)C1CCC(C(C)C)C([N+](=O)[O-])C1

bond	radicals formed	enthalpy of homolysis (kcal/mol)
C-N	COC(=O)C1C[CH]C(C(C)C)CC1 + O=[N+][O-]	63.0
C-C	COC(=O)C1CC[CH]C([N+](=O)[O-])C1 + C[CH]C	87.5
C-C	C[CH]C1CCC(C(=O)OC)CC1[N+](=O)[O-] + [CH3]	87.7
C-O	[CH3] + CC(C)C1CCC(C([O])=O)CC1[N+](=O)[O-]	88.1
C-C	CO[C]=O + CC(C)C1CC[CH]CC1[N+](=O)[O-]	92.4
C-H	COC(=O)[C]1CCC(C(C)C)C([N+](=O)[O-])C1 + [H]	93.8
C-H	COC(=O)C1CCC([C](C)C)C([N+](=O)[O-])C1 + [H]	96.0
C-H	COC(=O)C1CCC(C(C)C)[C]([N+](=O)[O-])C1 + [H]	96.9
C-H	COC(=O)C1CC[C](C(C)C)C([N+](=O)[O-])C1 + [H]	97.7
C-H	COC(=O)C1C[CH]C(C(C)C)C([N+](=O)[O-])C1 + [H]	99.2
C-H	[CH2]OC(=O)C1CCC(C(C)C)C([N+](=O)[O-])C1 + [H]	99.8
C-H	COC(=O)C1[CH]CC(C(C)C)C([N+](=O)[O-])C1 + [H]	100.5
C-O	C[O] + CC(C)C1CCC([C]=O)CC1[N+](=O)[O-]	101.0
C-H	COC(=O)C1[CH]C([N+](=O)[O-])C(C(C)C)CC1 + [H]	101.0
C-H	[CH2]C(C)C1CCC(C(=O)OC)CC1[N+](=O)[O-] + [H]	101.5

## COC(=O)C1CCC(C=O)C(S)C1

bond	radicals formed	enthalpy of homolysis (kcal/mol)
C-S	COC(=O)C1C[CH]C(C=O)CC1 + [SH]	74.7
C-C	COC(=O)C1CC[CH]C(S)C1 + [CH]=O	82.5
C-H	COC(=O)C1CC[C](C=O)C(S)C1 + [H]	87.0
S-H	COC(=O)C1CCC(C=O)C([S])C1 + [H]	88.1
C-O	[CH3] + [O]C(=O)C1CCC(C=O)C(S)C1	88.5
C-H	COC(=O)C1CCC([C]=O)C(S)C1 + [H]	89.8
C-C	CO[C]=O + O=CC1CC[CH]CC1S	92.5
C-H	COC(=O)[C]1CCC(C=O)C(S)C1 + [H]	92.6
C-H	COC(=O)C1CCC(C=O)[C](S)C1 + [H]	93.9
C-H	COC(=O)C1C[CH]C(C=O)C(S)C1 + [H]	99.4
C-H	[CH2]OC(=O)C1CCC(C=O)C(S)C1 + [H]	99.5
C-H	COC(=O)C1[CH]CC(C=O)C(S)C1 + [H]	100.1
C-H	COC(=O)C1[CH]C(S)C(C=O)CC1 + [H]	100.3
C-O	C[O] + O=[C]C1CCC(C=O)C(S)C1	100.7

## COC(=O)C1CCC(CO)C(CN)C1

bond	radicals formed	enthalpy of homolysis (kcal/mol)
C-C	COC(=O)C1C[CH]C(CO)CC1 + [CH2]N	82.1
C-C	COC(=O)C1CC[CH]C(CN)C1 + [CH2]O	86.9
C-N	[CH2]C1CC(C(=O)OC)CCC1CO + [NH2]	87.0
C-O	[CH3] + NCC1CC(C([O])=O)CCC1CO	87.5
C-H	COC(=O)[C]1CCC(CO)C(CN)C1 + [H]	90.6
C-C	CO[C]=O + NCC1C[CH]CCC1CO	91.4
C-H	COC(=O)C1CCC(CO)C([CH]N)C1 + [H]	91.7
C-H	COC(=O)C1CCC([CH]O)C(CN)C1 + [H]	93.1
C-H	COC(=O)C1CCC(CO)[C](CN)C1 + [H]	95.6
C-O	[CH2]C1CCC(C(=O)OC)CC1CN + [OH]	95.9
C-H	COC(=O)C1CC[C](CO)C(CN)C1 + [H]	97.1
C-H	COC(=O)C1C[CH]C(CO)C(CN)C1 + [H]	98.3
C-H	[CH2]OC(=O)C1CCC(CO)C(CN)C1 + [H]	99.0
C-O	C[O] + NCC1CC([C]=O)CCC1CO	99.2
C-H	COC(=O)C1[CH]C(CN)C(CO)CC1 + [H]	99.3
N-H	COC(=O)C1CCC(CO)C(C[NH])C1 + [H]	99.4
C-H	COC(=O)C1[CH]CC(CO)C(CN)C1 + [H]	99.8
O-H	COC(=O)C1CCC(C[O])C(CN)C1 + [H]	107.3